# Computed electron affinities of radicals (isolated molecules, 298.15 K, from a machine-learned potential, ±0.6 kcal/mol)

radical	anion	electron affinity (kcal/mol)
CO[C]1CCCCC1=O	CO[C-]1CCCCC1=O	30.5
COC1CCC[CH]C1=O	COC1CCC[CH-]C1=O	40.7
COC1C[CH]C(=O)C(c2ccccc2)C1	COC1C[CH-]C(=O)C(c2ccccc2)C1	44.6
COC1CCC(=O)[C](c2ccccc2)C1	COC1CCC(=O)[C-](c2ccccc2)C1	48.9
CS(=O)(=O)C1C[C](C(=O)O)CCC1=O	CS(=O)(=O)C1C[C-](C(=O)O)CCC1=O	55.3
CS(=O)(=O)C1CC(C(=O)O)C[CH]C1=O	CS(=O)(=O)C1CC(C(=O)O)C[CH-]C1=O	58.2
[CH2]S(=O)(=O)C1CC(C(=O)O)CCC1=O	[CH2-]S(=O)(=O)C1CC(C(=O)O)CCC1=O	62.5
CS(=O)(=O)[C]1CC(C(=O)O)CCC1=O	CS(=O)(=O)[C-]1CC(C(=O)O)CCC1=O	70.2
CS(=O)(=O)C1CC(C([O])=O)CCC1=O	CS(=O)(=O)C1CC(C(=O)[O-])CCC1=O	92.3